**Heats of reaction (computed, isolated molecules, 298.15 K, ±0.8 kcal/mol)**

reaction                                                                                                              heat of reaction (kcal/mol)  ΔG (kcal/mol)
CS(=O)(=O)c1csc(O)n1 + ClCl (chlorine) -> CS(=O)(=O)c1nc(O)sc1Cl + Cl (hydrogen chloride)                             -23.4                        -22.8
CS(=O)(=O)c1csc(O)n1 + O[N+](=O)[O-] (nitric acid) -> CS(=O)(=O)c1nc(O)sc1[N+](=O)[O-] + O (water)                    -18.7                        -16.9
CS(=O)(=O)c1csc(O)n1 + ClCl (chlorine) -> O=S(=O)(CCl)c1csc(O)n1 + Cl (hydrogen chloride)                             -25.9                        -25.2
CS(=O)(=O)c1cscn1 + ClCl (chlorine) -> CS(=O)(=O)c1csc(Cl)n1 + Cl (hydrogen chloride)                                 -25.9                        -25.3
CS(=O)(=O)c1cscn1 + ClCl (chlorine) -> O=S(=O)(CCl)c1cscn1 + Cl (hydrogen chloride)                                   -25.1                        -24.5
CS(=O)(=O)c1cscn1 + O[N+](=O)[O-] (nitric acid) -> CS(=O)(=O)c1csc([N+](=O)[O-])n1 + O (water)                        -23.5                        -22.2
CS(=O)(=O)c1cscn1 + O[N+](=O)[O-] (nitric acid) -> CS(=O)(=O)c1ncsc1[N+](=O)[O-] + O (water)                          -17.3                        -15.5
CS(=O)(=O)c1cscn1 + ClCl (chlorine) -> CS(=O)(=O)c1ncsc1Cl + Cl (hydrogen chloride)                                   -22.5                        -21.8
CS(=O)(=O)c1nc(-c2ccccc2)cs1 + ClCl (chlorine) -> CS(=O)(=O)c1nc(-c2ccccc2)c(Cl)s1 + Cl (hydrogen chloride)           -23.1                        -22.6
CS(=O)(=O)c1nc(-c2ccccc2)cs1 + O[N+](=O)[O-] (nitric acid) -> CS(=O)(=O)c1nc(-c2ccccc2)c([N+](=O)[O-])s1 + O (water)  -18.5                        -17.1
CS(=O)(=O)c1nc(-c2ccccc2)cs1 + O[N+](=O)[O-] (nitric acid) -> CS(=O)(=O)c1nc(-c2ccccc2[N+](=O)[O-])cs1 + O (water)    -25.9                        -24.1
CS(=O)(=O)c1nc(-c2ccccc2)cs1 + ClCl (chlorine) -> O=S(=O)(CCl)c1nc(-c2ccccc2)cs1 + Cl (hydrogen chloride)             -22.7                        -21.8
CS(=O)(=O)c1nc(-c2ccccc2)cs1 + ClCl (chlorine) -> CS(=O)(=O)c1nc(-c2cccc(Cl)c2)cs1 + Cl (hydrogen chloride)           -29.1                        -28.4
CS(=O)(=O)c1nc(C(=O)O)cs1 + CN (methylamine) -> CNC(=O)c1csc(S(C)(=O)=O)n1 + O (water)                                -11.9                        -11.3
CS(=O)(=O)c1nc(C(=O)O)cs1 -> CS(=O)(=O)c1nccs1 + O=C=O (carbon dioxide)                                               -6.0                         -16.7
CS(=O)(=O)c1nc(C(=O)O)cs1 + ClCl (chlorine) -> O=C(O)c1csc(S(=O)(=O)CCl)n1 + Cl (hydrogen chloride)                   -22.6                        -21.8
CS(=O)(=O)c1nc(C(=O)O)cs1 + O[N+](=O)[O-] (nitric acid) -> CS(=O)(=O)c1nc(C(=O)O)c([N+](=O)[O-])s1 + O (water)        -14.8                        -13.5
CS(=O)(=O)c1nc(C(=O)O)cs1 + ClCl (chlorine) -> CS(=O)(=O)c1nc(C(=O)O)c(Cl)s1 + Cl (hydrogen chloride)                 -21.9                        -21.3
CS(=O)(=O)c1nc(C(=O)O)cs1 + C (methane) -> Cc1csc(S(C)(=O)=O)n1 + O=CO (formic acid)                                  4.8                          2.5
CS(=O)(=O)c1nc(C(=O)O)cs1 + CO (methanol) -> COC(=O)c1csc(S(C)(=O)=O)n1 + O (water)                                   -5.4                         -4.2
CS(=O)(=O)c1nc(C2CC2)cs1 + O[N+](=O)[O-] (nitric acid) -> CS(=O)(=O)c1nc(C2CC2)c([N+](=O)[O-])s1 + O (water)          -22.8                        -21.4
CS(=O)(=O)c1nc(C2CC2)cs1 + ClCl (chlorine) -> O=S(=O)(CCl)c1nc(C2CC2)cs1 + Cl (hydrogen chloride)                     -22.9                        -22.1
CS(=O)(=O)c1nc(C2CC2)cs1 + ClCl (chlorine) -> CS(=O)(=O)c1nc(C2(Cl)CC2)cs1 + Cl (hydrogen chloride)                   -28.2                        -27.3
CS(=O)(=O)c1nc(C2CC2)cs1 + ClCl (chlorine) -> CS(=O)(=O)c1nc(C2CC2)c(Cl)s1 + Cl (hydrogen chloride)                   -24.6                        -24.2
CS(=O)(=O)c1nc(C2CC2)cs1 + [H][H] (hydrogen) -> CC(C)c1csc(S(C)(=O)=O)n1                                              -36.5                        -28.7
CS(=O)(=O)c1nc(C2CC2)cs1 + [H][H] (hydrogen) -> CCCc1csc(S(C)(=O)=O)n1                                                -35.0                        -27.5
CS(=O)(=O)c1nc(C=O)cs1 + ClCl (chlorine) -> CS(=O)(=O)c1nc(C=O)c(Cl)s1 + Cl (hydrogen chloride)                       -22.1                        -21.6
CS(=O)(=O)c1nc(C=O)cs1 + O[N+](=O)[O-] (nitric acid) -> CS(=O)(=O)c1nc(C=O)c([N+](=O)[O-])s1 + O (water)              -15.8                        -14.8
CS(=O)(=O)c1nc(C=O)cs1 + [H][H] (hydrogen) -> CS(=O)(=O)c1nc(CO)cs1                                                   -16.9                        -8.4
CS(=O)(=O)c1nc(C=O)cs1 + C (methane) -> C=O (formaldehyde) + Cc1csc(S(C)(=O)=O)n1                                     8.8                          7.2
CS(=O)(=O)c1nc(C=O)cs1 + OO (hydrogen peroxide) -> CS(=O)(=O)c1nc(C(=O)O)cs1 + O (water)                              -85.7                        -84.3
CS(=O)(=O)c1nc(C=O)cs1 + ClCl (chlorine) -> O=Cc1csc(S(=O)(=O)CCl)n1 + Cl (hydrogen chloride)                         -22.6                        -21.8
CS(=O)(=O)c1nc(C=O)cs1 + CO (methanol) -> COC(O)c1csc(S(C)(=O)=O)n1                                                   -10.3                        2.4
CS(=O)(=O)c1nc(C=O)cs1 + O (water) -> CS(=O)(=O)c1nc(C(O)O)cs1                                                        -4.9                         6.4
CS(=O)(=O)c1nc(CN)cs1 + C (methane) -> CN (methylamine) + Cc1csc(S(C)(=O)=O)n1                                        4.2                          2.1
CS(=O)(=O)c1nc(CN)cs1 + O[N+](=O)[O-] (nitric acid) -> CS(=O)(=O)c1nc(CN)c([N+](=O)[O-])s1 + O (water)                -21.3                        -20.0
CS(=O)(=O)c1nc(CN)cs1 + ClCl (chlorine) -> NCc1csc(S(=O)(=O)CCl)n1 + Cl (hydrogen chloride)                           -22.6                        -22.0
CS(=O)(=O)c1nc(CN)cs1 + ClCl (chlorine) -> CS(=O)(=O)c1nc(C(N)Cl)cs1 + Cl (hydrogen chloride)                         -33.2                        -32.3
CS(=O)(=O)c1nc(CN)cs1 + ClCl (chlorine) -> CS(=O)(=O)c1nc(CN)c(Cl)s1 + Cl (hydrogen chloride)                         -24.2                        -23.8
CS(=O)(=O)c1nc(Cc2ccccc2)cs1 + ClCl (chlorine) -> CS(=O)(=O)c1nc(Cc2ccc(Cl)cc2)cs1 + Cl (hydrogen chloride)           -29.3                        -28.6
CS(=O)(=O)c1nc(Cc2ccccc2)cs1 + ClCl (chlorine) -> CS(=O)(=O)c1nc(Cc2ccccc2Cl)cs1 + Cl (hydrogen chloride)             -30.3                        -29.4
CS(=O)(=O)c1nc(Cc2ccccc2)cs1 + C (methane) -> Cc1ccccc1 (toluene) + Cc1csc(S(C)(=O)=O)n1                              2.4                          -1.3
CS(=O)(=O)c1nc(Cc2ccccc2)cs1 + ClCl (chlorine) -> O=S(=O)(CCl)c1nc(Cc2ccccc2)cs1 + Cl (hydrogen chloride)             -22.7                        -21.9
CS(=O)(=O)c1nc(Cc2ccccc2)cs1 + ClCl (chlorine) -> CS(=O)(=O)c1nc(C(Cl)c2ccccc2)cs1 + Cl (hydrogen chloride)           -27.2                        -26.5
CS(=O)(=O)c1nc(Cc2ccccc2)cs1 + O[N+](=O)[O-] (nitric acid) -> CS(=O)(=O)c1nc(Cc2cccc([N+](=O)[O-])c2)cs1 + O (water)  -30.8                        -28.9
CS(=O)(=O)c1nc(Cc2ccccc2)cs1 + O[N+](=O)[O-] (nitric acid) -> CS(=O)(=O)c1nc(Cc2ccccc2)c([N+](=O)[O-])s1 + O (water)  -22.7                        -20.9